## Tautomeric equilibria, calculated (gas phase, 298.15 K, machine-learned potential, ±1.5 kJ/mol)

| tautomer A | tautomer B | ΔH (A to B) (kJ/mol) | ΔG (A to B) (kJ/mol) |
| --- | --- | --- | --- |
| CC(=NO)N(C)C | CC(N=O)N(C)C | 90.5 | 89.6 |
| C#CCOC(=O)CC#N | C#CCOC(O)=CC#N | 67.9 | 70.3 |
| CC#CCOC=CS | CC#CCOCC=S | 20.4 | 22.8 |
| CSCNC[N+](=O)[O-] | CSCNC=[N+]([O-])O | 48.0 | 47.3 |